## Deprotonation enthalpies, computed (isolated molecules, 298.15 K, from a machine-learned potential, ±0.02 eV)

### CC(=O)OCC=CN[N+](=O)[O-]

ion formed	atom	deprotonation enthalpy (eV)
CC(=O)OCC=C[N-][N+](=O)[O-]	N	14.390
[CH2-]C(=O)OCC=CN[N+](=O)[O-]	C	15.261

### ON=CBr

ion formed	atom	deprotonation enthalpy (eV)
[O-]N=CBr	O	15.368

### C=CC1CCC(=O)C(O)C1

ion formed	atom	deprotonation enthalpy (eV)
C=CC1C[CH-]C(=O)C(O)C1	C	15.499
C=CC1CCC(=O)[C-](O)C1	C	15.637
C=CC1CCC(=O)C([O-])C1	O	15.814

### CN(C)c1cccc2cc(Cl)[nH]c12

ion formed	atom	deprotonation enthalpy (eV)
CN(C)c1cccc2cc(Cl)[n-]c12	N	14.696

### CC(=O)c1cccc(NC(=O)CC(N)=O)c1

ion formed	atom	deprotonation enthalpy (eV)
CC(=O)c1cccc([N-]C(=O)CC(N)=O)c1	N	14.448
CC(=O)c1cccc(NC(=O)[CH-]C(N)=O)c1	C	14.550
CC(=O)c1cccc(NC(=O)CC([NH-])=O)c1	N	14.662
[CH2-]C(=O)c1cccc(NC(=O)CC(N)=O)c1	C	15.461